## Enthalpies of isomers of C8H13ClN4O (calculated, gas phase, 298.15 K, ±3 kJ/mol)

| isomer | enthalpy above the lowest of these (kJ/mol) |
| --- | --- |
| COCc1n[nH]nc1/C(=C\Cl)N(C)C | 166.0 |
| Cl[C@H]1CNC[C@H](OCc2nc[nH]n2)C1 | 0.0 |